Geometry, computed (isolated molecules, Å, at the energy minimum):

**C[C@H](c1ccccn1)[C@H]1CC[C@@H]2CC[C@@H]2C1, C15H21N**

37
C[C@H](c1ccccn1)[C@H]1CC[C@@H]2CC[C@@H]2C1
C -2.500 -1.226 0.307
C -0.988 -1.317 0.101
C -0.349 -1.816 1.374
C 0.280 -3.059 1.439
C 0.838 -3.477 2.639
C 0.752 -2.639 3.741
C 0.107 -1.418 3.585
N -0.434 -1.006 2.438
C -0.364 0.020 -0.331
C 1.138 -0.119 -0.579
C 1.769 1.244 -0.836
C 1.198 1.915 -2.082
C 1.025 3.441 -1.905
C -0.413 3.169 -1.403
C -0.348 1.813 -2.143
C -1.034 0.577 -1.588
H -3.017 -0.990 -0.621
H -2.892 -2.173 0.678
H -2.728 -0.456 1.044
H -0.783 -2.053 -0.685
H 0.330 -3.681 0.556
H 1.333 -4.436 2.710
H 1.170 -2.917 4.697
H 0.019 -0.736 4.421
H -0.508 0.719 0.499
H 1.298 -0.778 -1.441
H 1.620 -0.593 0.278
H 2.853 1.161 -0.929
H 1.582 1.871 0.040
H 1.730 1.576 -2.972
H 1.012 3.960 -2.863
H 1.717 3.945 -1.232
H -0.441 3.037 -0.322
H -1.198 3.864 -1.694
H -0.670 1.975 -3.174
H -1.021 -0.210 -2.352
H -2.083 0.811 -1.396

Rotational constants (GHz): 1.166, 0.287, 0.267

**COC(=O)c1nc2c(n1C(C)C)OC[C@H]1NCC[C@@]21SC, C14H21N3O3S**

42
COC(=O)c1nc2c(n1C(C)C)OC[C@H]1NCC[C@@]21SC
C 2.455 -1.899 -3.960
O 1.524 -1.502 -2.948
C 2.081 -0.868 -1.914
O 3.269 -0.639 -1.834
C 1.073 -0.498 -0.912
N -0.212 -0.792 -1.015
C -0.797 -0.295 0.110
C 0.159 0.316 0.882
N 1.357 0.193 0.252
C 2.643 0.722 0.741
C 3.009 0.068 2.065
C 2.583 2.240 0.830
O 0.006 0.987 2.037
C -1.288 0.709 2.613
C -2.408 0.748 1.590
N -2.506 2.046 0.918
C -2.780 1.818 -0.519
C -3.095 0.326 -0.645
C -2.243 -0.295 0.462
S -2.844 -1.903 1.062
C -2.596 -2.920 -0.405
H 2.981 -1.033 -4.353
H 1.856 -2.368 -4.731
H 3.179 -2.601 -3.554
H 3.366 0.434 -0.013
H 2.289 0.324 2.841
H 3.046 -1.015 1.960
H 3.992 0.417 2.378
H 2.321 2.670 -0.135
H 3.561 2.622 1.121
H 1.854 2.562 1.571
H -1.429 1.475 3.371
H -1.256 -0.276 3.081
H -3.335 0.531 2.131
H -1.633 2.543 1.023
H -3.615 2.432 -0.852
H -1.908 2.072 -1.124
H -4.147 0.132 -0.432
H -2.848 -0.070 -1.627
H -1.559 -2.879 -0.729
H -2.857 -3.936 -0.119
H -3.248 -2.598 -1.214

Rotational constants (GHz): 0.390, 0.240, 0.184

**CS/C=C\c1c(OC(F)(F)F)cc(B(O)O)c2nc(C)ncc12, C13H12BF3N2O3S**

35
CS/C=C\c1c(OC(F)(F)F)cc(B(O)O)c2nc(C)ncc12
C -1.360 -2.551 -0.648
S -1.790 -2.349 -2.387
C -2.325 -0.698 -2.544
C -2.060 0.411 -1.834
C -1.107 0.585 -0.728
C -1.501 1.163 0.458
O -2.824 1.607 0.564
C -3.664 0.841 1.288
F -3.714 -0.418 0.845
F -3.325 0.783 2.576
F -4.869 1.367 1.195
C -0.625 1.389 1.531
C 0.703 1.020 1.463
B 1.658 1.268 2.693
O 2.965 0.926 2.680
O 1.101 1.850 3.793
C 1.155 0.443 0.244
N 2.471 0.085 0.130
C 2.888 -0.403 -1.015
C 4.315 -0.823 -1.144
N 2.125 -0.554 -2.136
C 0.860 -0.231 -2.038
C 0.274 0.255 -0.842
H -2.102 -2.060 -0.025
H -1.397 -3.624 -0.473
H -0.366 -2.183 -0.415
H -3.017 -0.607 -3.372
H -2.637 1.292 -2.090
H -1.006 1.855 2.428
H 3.173 0.535 1.812
H 1.748 1.966 4.492
H 4.362 -1.879 -1.404
H 4.853 -0.650 -0.217
H 4.786 -0.270 -1.954
H 0.254 -0.340 -2.928

Rotational constants (GHz): 0.291, 0.212, 0.136

**CC(=O)NC[C@H](O)C(C)=O, C6H11NO3**

21
CC(=O)NC[C@H](O)C(C)=O
C 2.528 1.055 1.187
C 1.739 0.162 0.265
O 1.891 -1.050 0.257
N 0.860 0.795 -0.555
C -0.023 0.084 -1.447
C -1.469 0.168 -0.967
O -1.849 1.517 -0.897
C -1.658 -0.493 0.393
C -1.298 -1.938 0.537
O -2.090 0.179 1.307
H 3.587 0.910 0.984
H 2.340 0.744 2.212
H 2.281 2.109 1.079
H 0.697 1.778 -0.431
H 0.028 0.526 -2.442
H 0.321 -0.946 -1.503
H -2.103 -0.370 -1.683
H -2.200 1.634 -0.001
H -1.633 -2.508 -0.329
H -1.739 -2.335 1.445
H -0.210 -2.022 0.588

Rotational constants (GHz): 1.841, 0.958, 0.843

**O=C(NCS(=O)(=O)[C@H]1CCCC[C@@H]1CO)c1ccccc1, C15H21NO4S**

42
O=C(NCS(=O)(=O)[C@H]1CCCC[C@@H]1CO)c1ccccc1
O -0.457 -1.896 -0.935
C 0.760 -1.788 -0.850
N 1.460 -0.900 -1.602
C 0.813 0.102 -2.388
S 0.783 1.686 -1.522
O 0.370 2.683 -2.468
O 2.085 1.777 -0.912
C -0.452 1.537 -0.215
C 0.022 2.411 0.952
C -0.966 2.345 2.109
C -2.354 2.775 1.659
C -2.823 1.911 0.498
C -1.857 1.934 -0.690
C -2.426 1.081 -1.824
O -2.721 -0.249 -1.455
C 1.561 -2.640 0.073
C 2.768 -2.212 0.626
C 3.463 -3.040 1.500
C 2.959 -4.297 1.815
C 1.750 -4.721 1.271
C 1.046 -3.890 0.410
H 2.443 -0.783 -1.428
H 1.375 0.326 -3.293
H -0.192 -0.214 -2.647
H -0.431 0.483 0.085
H 0.108 3.444 0.605
H 1.015 2.095 1.266
H -0.609 2.976 2.923
H -1.009 1.321 2.492
H -2.324 3.824 1.350
H -3.062 2.705 2.486
H -3.803 2.241 0.146
H -2.944 0.877 0.828
H -1.784 2.958 -1.070
H -1.778 1.128 -2.704
H -3.377 1.523 -2.120
H -1.913 -0.764 -1.330
H 3.155 -1.222 0.418
H 4.390 -2.701 1.938
H 3.503 -4.942 2.490
H 1.355 -5.695 1.521
H 0.097 -4.191 -0.009

Rotational constants (GHz): 0.444, 0.177, 0.170